Computed conformers (gas phase, atoms numbered as in the SMILES, hydrogens last, from a machine-learned potential, ±0.1 kcal/mol):

**CC(=O)[C@@H]1C[C@@H](C(C)(C)C)CO1**

conformer	shape	ΔE (kcal/mol)
1	C1-C2-C4-C5 133°; C5-C6-C7-C8 54°	0.00
2	C1-C2-C4-C5 91°; C5-C6-C7-C8 -61°	0.60

**CC(=O)[C@@H]1C[C@@H](C)CO1**

conformer	shape	ΔE (kcal/mol)
1	C1-C2-C4-C5 136°	0.00
2	C1-C2-C4-C5 93°	0.13
3	C1-C2-C4-C5 -90°	1.62
4	C1-C2-C4-C5 -80°	1.89

**CC(=O)[C@@H]1C[C@H](C)CO1**

conformer	shape	ΔE (kcal/mol)
1	C1-C2-C4-C5 94°	0.00
2	C1-C2-C4-C5 141°	0.39
3	C1-C2-C4-C5 130°	0.53
4	C1-C2-C4-C5 -81°	1.83

**CC(=O)[C@@H]1C[C@@H](C=O)CO1**

conformer	shape	ΔE (kcal/mol)
1	C1-C2-C4-C5 150°; C5-C6-C7-O8 -7°	0.00
2	C1-C2-C4-C5 156°; C5-C6-C7-O8 -121°	0.66
3	C1-C2-C4-C5 -81°; C5-C6-C7-O8 -7°	0.67
4	C1-C2-C4-C5 150°; C5-C6-C7-O8 106°	0.79
5	C1-C2-C4-C5 173°; C5-C6-C7-O8 115°	0.96

**CC(=O)[C@@H]1C[C@@H](CN)CO1**

conformer	shape	ΔE (kcal/mol)
1	C1-C2-C4-C5 139°; C5-C6-C7-N8 176°; C6-C7-N8-H20 68°	0.00
2	C1-C2-C4-C5 145°; C5-C6-C7-N8 48°; C6-C7-N8-H20 178°	0.04
3	C1-C2-C4-C5 96°; C5-C6-C7-N8 180°; C6-C7-N8-H20 -63°	0.49
4	C1-C2-C4-C5 139°; C5-C6-C7-N8 178°; C6-C7-N8-H20 -60°	0.66
5	C1-C2-C4-C5 162°; C5-C6-C7-N8 -64°; C6-C7-N8-H20 58°	0.73

**CC(=O)[C@@H]1C[C@@H](N(C)C)CO1**

conformer	shape	ΔE (kcal/mol)
1	C1-C2-C4-C5 129°; C5-C6-N7-C8 175°	0.00
2	C1-C2-C4-C5 139°; C5-C6-N7-C8 175°	0.03
3	C1-C2-C4-C5 147°; C5-C6-N7-C8 -70°	0.97
4	C1-C2-C4-C5 92°; C5-C6-N7-C8 -71°	1.10
5	C1-C2-C4-C5 97°; C5-C6-N7-C8 162°	1.67